**Geometry of c1ncc(CC[C@@H]2CC[C@@H]3CCCCN[C@@H]3C2)nn1, C15H24N4, computed (gas phase, Å, at the energy minimum)**

Rotational constants (GHz): 0.932, 0.162, 0.159

43
c1ncc(CC[C@@H]2CC[C@@H]3CCCCN[C@@H]3C2)nn1 C15H24N4
H 2.0845 0.1506 -0.1679
H 1.0398 -3.8166 1.1036
H 0.2063 1.3584 0.9322
H 1.5067 4.1307 -0.6560
H -2.0499 4.0925 -0.3710
H -0.9519 -2.0702 -1.6451
H -0.7185 3.4607 -1.3276
H 0.7002 -1.1128 1.5374
C 0.3234 -3.8122 -1.6177
N 1.9681 4.7484 1.2554
H 0.4897 -1.9303 -2.6247
H 0.7525 1.7774 -1.4517
H -1.6121 -2.6522 0.8271
H -0.0239 -5.5673 -0.4366
N -0.6715 -2.6357 1.1990
C -1.1746 3.4434 -0.3373
C 0.1176 -2.2990 -1.6654
N 0.1707 4.6787 2.8206
C -1.6205 2.0252 0.0306
H 1.9940 -0.3126 -1.8574
C 0.0104 -1.4269 0.7440
N -0.6635 4.2102 1.8941
C 0.3054 0.8325 -1.1351
H -0.3877 -4.6254 1.7029
H 1.7257 -2.1920 -0.2808
H -2.3295 1.6763 -0.7255
C -0.4875 1.0110 0.1560
H -0.0572 -4.2594 -2.5386
C -0.0354 -3.9221 0.9457
H -2.1597 2.0744 0.9784
H -0.3774 0.5232 -1.9345
H 2.0718 5.2911 3.2514
H -1.7873 -0.6614 -0.1450
H -1.4158 -4.5147 -0.5644
C -0.2072 4.0043 0.6602
C 1.4024 -0.2071 -0.9458
C 1.1273 4.2855 0.3472
C 1.4283 4.9179 2.4680
H -1.5757 -0.2360 1.5466
C 0.8567 -1.5765 -0.5335
C -0.3284 -4.5174 -0.4327
C -1.0464 -0.3373 0.5968
H 1.4000 -4.0073 -1.6029